# Reaction energies (calculated, isolated molecules, 298.15 K, ±0.4 to 0.9 kcal/mol)

reaction: ΔH (kcal/mol)
- COC(=O)C1COC(C(=O)OC)C1 + ClCl -> COC(=O)C1COC(Cl)(C(=O)OC)C1 + Cl: -29.8
- COC(=O)C1COC(C(=O)OC)C1 + C -> COC(=O)C1COC(C)C1 + COC=O: 6.2
- COC(=O)C1COC(C(=O)OC)C1 + O -> CO + COC(=O)C1CC(C(=O)O)CO1: 5.3
- COC(=O)C1COC(C(=O)OC)C1 + O -> CO + COC(=O)C1COC(C(=O)O)C1: 4.9
- COC(=O)C1COC(C(=O)OC)C1 + ClCl -> COC(=O)C1COC(C(=O)OC)C1Cl + Cl: -27.0
- COC(=O)C1COC(C(=O)OC)C1 + C -> COC(=O)C1CC(C)CO1 + COC=O: 9.4
- C=Cc1cccc(OCC(=O)OC)c1 + O[N+](=O)[O-] -> C=Cc1cc(OCC(=O)OC)ccc1[N+](=O)[O-] + O: -27.2
- C=Cc1cccc(OCC(=O)OC)c1 + Cl -> COC(=O)COc1cccc(CCCl)c1: -13.0
- C=Cc1cccc(OCC(=O)OC)c1 + Cl -> COC(=O)COc1cccc(C(C)Cl)c1: -14.3
- C=Cc1cccc(OCC(=O)OC)c1 + ClCl -> C=Cc1cccc(OCC(=O)OCCl)c1 + Cl: -27.5
- C=Cc1cccc(OCC(=O)OC)c1 + C -> C=Cc1cccc(OCC)c1 + COC=O: 5.0
- C=Cc1cccc(OCC(=O)OC)c1 + [H][H] -> CCc1cccc(OCC(=O)OC)c1: -28.1
- C=Cc1cccc(OCC(=O)OC)c1 + ClCl -> C=Cc1ccc(Cl)c(OCC(=O)OC)c1 + Cl: -27.1
- C=Cc1cccc(OCC(=O)OC)c1 + BrBr -> COC(=O)COc1cccc(C(Br)CBr)c1: -26.1
- CC(C)c1ncccc1CN + O[N+](=O)[O-] -> CC(C)c1nccc([N+](=O)[O-])c1CN + O: -27.1
- CC(C)c1ncccc1CN + O[N+](=O)[O-] -> CC(C)c1ncc([N+](=O)[O-])cc1CN + O: -29.4
- CC(C)c1ncccc1CN + C -> CC + CCc1ncccc1CN: 4.0
- CC(C)c1ncccc1CN + C -> CCC + Cc1ncccc1CN: 3.7
- CC(C)c1ncccc1CN + ClCl -> CC(C)c1nccc(Cl)c1CN + Cl: -29.2
- CC(C)c1ncccc1CN + ClCl -> CC(CCl)c1ncccc1CN + Cl: -30.2
- CC(C)c1ncccc1CN + ClCl -> CC(C)c1ncc(Cl)cc1CN + Cl: -28.7
- CC(C)c1ncccc1CN + ClCl -> CC(C)c1ncccc1C(N)Cl + Cl: -33.5
- BrN1CCOCC1 + ClCl -> ClC1CN(Br)CCO1 + Cl: -31.8
- BrN1CCOCC1 + ClCl -> ClC1COCCN1Br + Cl: -30.9
- COCCC(=O)F + C -> CCCOC + O=CF: 10.3
- COCCC(=O)F + C -> CC(=O)F + CCOC: 1.7
- COCCC(=O)F + ClCl -> COC(Cl)CC(=O)F + Cl: -33.3
- COCCC(=O)F + ClCl -> O=C(F)CCOCCl + Cl: -32.2
- CN(C)c1ncc(CN)cn1 + ClCl -> CN(CCl)c1ncc(CN)cn1 + Cl: -32.5
- CN(C)c1ncc(CN)cn1 + ClCl -> CN(C)c1ncc(C(N)Cl)cn1 + Cl: -34.3
- CN(C)c1ncc(CN)cn1 + C -> CN + Cc1cnc(N(C)C)nc1: 4.2
- CN(C)c1ncc(CN)cn1 + ClCl -> CN(C)c1ncc(CN)c(Cl)n1 + Cl: -32.8
- CN(C)c1ncc(CN)cn1 + O[N+](=O)[O-] -> CN(C)c1ncc(CN)c([N+](=O)[O-])n1 + O: -28.7
- CC(=O)Nc1ncc(C(F)(F)F)cn1 + C -> CC(=O)Nc1ncc(C)cn1 + FC(F)F: 3.0
- CC(=O)Nc1ncc(C(F)(F)F)cn1 + ClCl -> O=C(CCl)Nc1ncc(C(F)(F)F)cn1 + Cl: -23.4
- CC(=O)Nc1ncc(C(F)(F)F)cn1 + O[N+](=O)[O-] -> CC(=O)Nc1ncc(C(F)(F)F)c([N+](=O)[O-])n1 + O: -20.9
- CC(=O)Nc1ncc(C(F)(F)F)cn1 + O -> CC(=O)O + Nc1ncc(C(F)(F)F)cn1: -4.2
- CC(=O)Nc1ncc(C(F)(F)F)cn1 + ClCl -> CC(=O)Nc1ncc(C(F)(F)F)c(Cl)n1 + Cl: -28.4
- C#CC1COC(OC)C1 + [H][H] -> C=CC1COC(OC)C1: -40.9
- C#CC1COC(OC)C1 + C -> C#C + COC1CC(C)CO1: 6.3
- C#CC1COC(OC)C1 + ClCl -> C#CC1CC(OC)OC1Cl + Cl: -32.3
- C#CC1COC(OC)C1 + ClCl -> C#CC1(Cl)COC(OC)C1 + Cl: -27.2
- CC(=O)Oc1cccnc1C#N + O -> CC(=O)Oc1cccnc1C(N)=O: -23.8
- CC(=O)Oc1cccnc1C#N + ClCl -> CC(=O)Oc1ccc(Cl)nc1C#N + Cl: -28.9
- CC(=O)Oc1cccnc1C#N + O[N+](=O)[O-] -> CC(=O)Oc1cc([N+](=O)[O-])cnc1C#N + O: -25.4
- CC(=O)Oc1cccnc1C#N + C -> CC + N#Cc1ncccc1OC=O: 11.5
- CC(=O)Oc1cccnc1C#N + O -> CC(=O)O + N#Cc1ncccc1O: -4.6
- CC(=O)Oc1cccnc1C#N + ClCl -> N#Cc1ncccc1OC(=O)CCl + Cl: -21.8
- CC(=O)Oc1cccnc1C#N + ClCl -> CC(=O)Oc1c(Cl)ccnc1C#N + Cl: -27.1
- CC(=O)Oc1cccnc1C#N + O[N+](=O)[O-] -> CC(=O)Oc1c([N+](=O)[O-])ccnc1C#N + O: -21.9
- CC(CO)OO + ClCl -> OCC(CCl)OO + Cl: -26.7
- CC(CO)OO -> C=C(C)OO + O: 6.6
- CC(CO)OO -> CC(=O)CO + O: -62.6
- CC(CO)OO -> CC(C=O)OO + [H][H]: 19.0
- CC(CO)OO + CSC -> CC(O)CO + CS(C)=O: -45.7
- CC(CO)OO + ClCl -> CC(OO)C(O)Cl + Cl: -32.4
- CC(CO)OO + [H][H] -> CC(O)CO + O: -76.2
- CC(CO)OO + C -> CCO + CCOO: 7.2
- COC1NCCC(OC(F)(F)F)N1 + ClCl -> FC(F)(F)OC1CCNC(OCCl)N1 + Cl: -31.8
- COC1NCCC(OC(F)(F)F)N1 + ClCl -> COC1NC(Cl)CC(OC(F)(F)F)N1 + Cl: -30.5
- COCN(C)C=COc1ccccc1 + Cl -> COCN(C)CC(Cl)Oc1ccccc1: -13.1
- COCN(C)C=COc1ccccc1 + ClCl -> COCN(C=COc1ccccc1)CCl + Cl: -32.1
- COCN(C)C=COc1ccccc1 + Br -> COCN(C)C(Br)COc1ccccc1: -16.4
- COCN(C)C=COc1ccccc1 + O[N+](=O)[O-] -> COCN(C)C=COc1ccc([N+](=O)[O-])cc1 + O: -31.1
- COCN(C)C=COc1ccccc1 + Cl -> COCN(C)C(Cl)COc1ccccc1: -14.0
- COCN(C)C=COc1ccccc1 + ClCl -> COCN(C)C=COc1ccccc1Cl + Cl: -27.8
- COCN(C)C=COc1ccccc1 + O -> COCN(C)CC(O)Oc1ccccc1: -13.5
- COCN(C)C=COc1ccccc1 + O[N+](=O)[O-] -> COCN(C)C=COc1cccc([N+](=O)[O-])c1 + O: -30.9